# Computed interaction energies (isolated molecules, molecules kept rigid in the shapes that they have in contact, zero with the same shapes far apart, from a machine-learned potential, ±0.1 kcal/mol)

## [C-]#N (cyanide) and C[N+](=O)[O-] (nitromethane), N···C

| distance (Å) | energy (kcal/mol) |
| --- | --- |
| 2.59 | -12.0 |
| 2.79 | -14.8 |
| 2.99 | -15.4 |
| 3.19 | -15.0 |
| 3.39 | -14.2 |
| 3.69 | -12.6 |
| 3.99 | -11.0 |
| 4.49 | -8.9 |
| 4.99 | -7.3 |
| 5.99 | -5.1 |
| 6.99 | -3.7 |
| 8.99 | -2.3 |

## C#CC=O and C1CO1 (ethylene oxide), H···O

| distance (Å) | energy (kcal/mol) |
| --- | --- |
| 1.68 | -1.4 |
| 1.88 | -4.1 |
| 2.08 | -4.7 |
| 2.28 | -4.4 |
| 2.48 | -3.8 |
| 2.78 | -2.9 |
| 3.08 | -2.1 |
| 3.58 | -1.3 |
| 4.08 | -0.8 |
| 5.08 | -0.4 |
| 6.08 | -0.2 |
| 8.08 | -0.1 |

## O[C@@H]1C=C1S and Oc1ccccc1 (phenol), O···H

| distance (Å) | energy (kcal/mol) |
| --- | --- |
| 1.46 | -4.8 |
| 1.66 | -10.1 |
| 1.86 | -11.3 |
| 2.06 | -10.7 |
| 2.26 | -9.4 |
| 2.56 | -7.3 |
| 2.86 | -5.5 |
| 3.36 | -3.4 |
| 3.86 | -2.1 |
| 4.86 | -0.8 |
| 5.86 | -0.4 |
| 7.86 | -0.1 |

## COC (dimethyl ether) and C1CCCC1 (cyclopentane), O···C

| distance (Å) | energy (kcal/mol) |
| --- | --- |
| 3.06 | -1.3 |
| 3.26 | -2.5 |
| 3.46 | -2.7 |
| 3.66 | -2.6 |
| 3.86 | -2.3 |
| 4.16 | -1.7 |
| 4.46 | -1.3 |
| 4.96 | -0.8 |
| 5.46 | -0.5 |
| 6.46 | -0.2 |
| 7.46 | -0.1 |
| 9.46 | 0.0 |

## CC(C)CO[SiH3] and COC=O (methyl formate), C···O

| distance (Å) | energy (kcal/mol) |
| --- | --- |
| 3.00 | -1.9 |
| 3.20 | -3.3 |
| 3.40 | -3.6 |
| 3.60 | -3.4 |
| 3.80 | -3.0 |
| 4.10 | -2.4 |
| 4.40 | -1.8 |
| 4.90 | -1.1 |
| 5.40 | -0.7 |
| 6.40 | -0.3 |
| 7.40 | -0.2 |
| 9.40 | -0.1 |

## C[N+](C)(C)C (tetramethylammonium) and CS(C)(=O)=O (dimethyl sulfone), H···S

| distance (Å) | energy (kcal/mol) |
| --- | --- |
| 2.63 | -14.2 |
| 2.83 | -17.4 |
| 3.03 | -18.2 |
| 3.23 | -17.7 |
| 3.43 | -16.7 |
| 3.73 | -14.7 |
| 4.03 | -12.9 |
| 4.53 | -10.4 |
| 5.03 | -8.6 |
| 6.03 | -6.2 |
| 7.03 | -4.7 |
| 9.03 | -2.9 |